Calculated geometry (isolated molecules, Å, at the energy minimum):

25
C9H12N4
H -1.0623 2.8488 1.1953
C -0.7967 1.8072 1.0878
C 0.0729 -0.0304 -0.2227
H 0.1871 -1.9817 0.7314
N 0.1512 -2.4502 3.2163
H -1.8226 -1.8513 3.0682
N 0.5523 -0.1618 -1.5078
H -0.8803 -0.7796 4.0906
C 0.4652 1.0694 -2.0941
C 0.9426 1.2786 -3.4929
H -0.1330 -0.1291 -4.5175
H 1.0672 -2.0602 3.3996
H -1.3449 1.2585 3.0771
H 0.3954 2.1252 -3.9108
N -0.0216 1.9909 -1.3056
H 0.8537 -0.9884 -1.9926
C -0.8432 -1.3796 3.1751
H 1.9972 1.5559 -3.4623
N 0.8291 0.0314 -4.2495
H -0.0553 -3.0885 3.9723
C -0.9510 0.9089 2.1313
H 1.3651 0.0900 -5.1034
C -0.6077 -0.4511 2.0088
C -0.0852 -0.9395 0.8180
C -0.2752 1.3266 -0.1126
SMILES: NCc1ccc2nc(CN)[nH]c2c1

33
C15H15N3
H -0.4400 0.2572 2.0983
C -3.6751 0.7969 -2.0635
C 1.4430 0.2869 1.0212
C -4.4721 -0.1281 -2.7332
C 0.2802 -1.3971 -0.7983
H -3.5513 -2.9209 -1.0496
N 2.3092 1.0998 1.7179
H -5.0343 -2.1934 -2.8837
H -1.9270 -2.4878 0.5516
H 5.5633 1.4421 1.1623
C -1.8909 -1.3991 0.4792
C 3.4934 1.0978 1.0350
C 0.1205 -0.0938 1.2415
C -2.7885 -0.9589 -0.6535
H 2.1520 -1.3724 -1.8654
H 2.1719 1.5796 2.5896
H -2.2805 -1.0092 1.4222
H -2.2082 1.1025 -0.5284
H -0.2081 -2.0510 -1.5096
H 4.5913 2.9015 1.0391
C -0.4602 -0.9483 0.3155
H -3.7035 1.8400 -2.3466
H 4.8477 1.2697 3.4400
C 4.6456 1.9191 1.5103
C 1.5939 -1.0205 -1.0098
C -2.8389 0.3832 -1.0352
C -4.4241 -1.4665 -2.3661
C 2.1864 -0.1624 -0.0810
N 3.4724 0.3588 -0.0428
N 4.5566 2.1104 2.9584
C -3.5864 -1.8763 -1.3318
H -5.1203 0.1931 -3.5360
H 5.1819 2.8469 3.2523
SMILES: NCc1nc2ccc(Cc3ccccc3)cc2[nH]1

20
C8H9N3
N -1.3792 1.5696 2.7634
C -0.3265 -0.6183 -0.5380
N -0.7774 -0.1255 0.6666
H -1.5111 1.7824 3.7414
C 1.7005 -0.3365 -1.8393
C 0.9455 -0.0426 -0.7039
C 1.1535 -1.2006 -2.7741
H 1.7159 -1.4498 -3.6627
H -1.8658 -1.9188 -1.3381
C -0.1205 -1.7648 -2.5945
H -0.5115 -2.4347 -3.3469
H -1.6641 -0.2607 1.1185
C 0.1998 0.6973 1.1508
H 2.6790 0.1004 -1.9753
C 0.0407 1.3642 2.4763
H 0.4456 0.7057 3.2462
H -1.7317 2.3611 2.2412
N 1.2452 0.7836 0.3712
H 0.6485 2.2705 2.4708
C -0.8864 -1.4825 -1.4737
SMILES: NCc1nc2ccccc2[nH]1

18
C7H7N3O
H 3.4946 0.6805 2.6823
O 2.8097 1.3307 2.4956
H -1.0525 -2.2799 -1.7769
C -0.9797 0.8108 -0.3721
H -1.5263 1.7443 -0.3582
C -0.6918 -1.4674 -1.1600
C 0.9161 -0.5703 0.3554
H 0.6769 2.4112 1.4660
C 0.4685 -1.6344 -0.4177
C 1.9568 0.7430 1.6493
N 2.0367 -0.4621 1.1850
C -1.4168 -0.2636 -1.1442
N -2.5487 -0.1264 -1.9650
H -3.2052 0.5603 -1.6312
H -3.0184 -0.9990 -2.1438
N 0.8842 1.4635 1.2143
C 0.1837 0.6261 0.3605
H 1.0122 -2.5675 -0.4394
SMILES: Nc1ccc2nc(O)[nH]c2c1

17
C7H7N3
N 0.9563 -2.5341 -1.9732
C -1.2076 1.2734 1.8798
H 1.9245 -2.4694 -2.2438
C 0.2529 0.4841 -0.2996
H -1.7775 1.6090 2.7344
C -1.1669 -0.0816 1.5752
H 1.3157 0.1224 -2.1238
C 0.2233 1.8383 -0.0049
C -0.5266 2.2186 1.1029
C -0.4267 -0.4775 0.4662
H -1.6921 -0.8120 2.1730
N 0.8900 -0.2445 -1.2936
H 0.7314 -3.4502 -1.6193
H 0.7519 2.5677 -0.6021
N -0.2137 -1.7522 -0.0510
C 0.5479 -1.5562 -1.0891
H -0.5826 3.2644 1.3689
SMILES: Nc1nc2ccccc2[nH]1

28
C14H10N2O2
C -3.3592 0.1068 1.2051
C 4.0453 1.3554 -1.6484
H 2.1801 2.1491 -0.9826
H 4.8993 -1.9222 -1.6468
H -3.8760 -1.8622 1.8875
C -4.6728 0.7111 1.5193
N -0.0143 0.8754 -0.1921
C 0.8823 -0.1598 -0.2678
H -6.3574 0.3374 2.2069
H 4.4435 2.3285 -1.8975
H 0.1269 1.8093 -0.5274
C -1.1741 0.3701 0.3523
C 3.0164 -1.1457 -0.9927
C 2.2337 -0.0034 -0.8066
C 2.7586 1.2474 -1.1351
C -3.0964 -1.2550 1.4543
C -2.3985 0.9458 0.6496
C -0.8935 -0.9885 0.5890
H 2.5978 -2.1064 -0.7310
C 4.3006 -1.0339 -1.5041
H -2.6310 1.9859 0.4723
N 0.3923 -1.2889 0.1925
C 4.8186 0.2155 -1.8350
H -1.6610 -2.8577 1.3397
C -1.8684 -1.8147 1.1520
O -4.9620 1.8676 1.3306
H 5.8192 0.3004 -2.2336
O -5.5501 -0.1670 2.0495
SMILES: O=C(O)c1ccc2nc(-c3ccccc3)[nH]c2c1